Acidities of CSCC=CC(=O)O, calculated (isolated molecules, 298.15 K, ±0.5 kcal/mol)

ion formed: atom | deprotonation enthalpy (kcal/mol)
CSCC=CC(=O)[O-]: O | 339.4